Proton affinities (computed, gas phase, 298.15 K, ±0.5 kcal/mol)

CS(=O)Cc1ccc(F)cc1

ion formed,atom,proton affinity (kcal/mol)
CS(=[OH+])Cc1ccc(F)cc1,O,214.1

CS(=O)Cc1ccc(N)cc1

ion formed,atom,proton affinity (kcal/mol)
CS(=[OH+])Cc1ccc(N)cc1,O,220.3
CS(=O)Cc1ccc([NH3+])cc1,N,210.7

CS(=O)Cc1ccc([N+](=O)[O-])cc1

ion formed,atom,proton affinity (kcal/mol)
CS(=[OH+])Cc1ccc([N+](=O)[O-])cc1,O,208.0

CS(=O)Cc1ccncc1

ion formed,atom,proton affinity (kcal/mol)
CS(=O)Cc1cc[nH+]cc1,N,225.7
CS(=[OH+])Cc1ccncc1,O,210.3

dimethyl sulfoxide, CS(C)=O

ion formed,atom,proton affinity (kcal/mol)
CS(C)=[OH+],O,211.0

Cc1ccc(CS(C)=O)cc1

ion formed,atom,proton affinity (kcal/mol)
Cc1ccc(CS(C)=[OH+])cc1,O,218.8

BrCSCCc1ccccc1

ion formed,atom,proton affinity (kcal/mol)
BrC[SH+]CCc1ccccc1,S,198.5

BrCSCc1ccccc1

ion formed,atom,proton affinity (kcal/mol)
BrC[SH+]Cc1ccccc1,S,196.4

C#CCCSCBr

ion formed,atom,proton affinity (kcal/mol)
C#CCC[SH+]CBr,S,196.1

C#CCCSCC#CC

ion formed,atom,proton affinity (kcal/mol)
C#CCC[SH+]CC#CC,S,204.9

C#CCCSCOC(F)(F)F

ion formed,atom,proton affinity (kcal/mol)
C#CCC[SH+]COC(F)(F)F,S,192.2

C#CCSCBr

ion formed,atom,proton affinity (kcal/mol)
C#CC[SH+]CBr,S,189.5